# Geometry and vibrations of CNc1cc(Cl)nc(NO)c1C(=O)OCC[C@H]1CCCCN1, C14H21ClN4O3 (computed, isolated molecules, Å, at the energy minimum)

43
C14H21ClN4O3
C -0.893 -3.633 -3.581
N -0.323 -2.878 -2.493
C -1.029 -2.468 -1.426
C -2.406 -2.765 -1.336
C -3.082 -2.297 -0.238
Cl -4.780 -2.624 -0.120
N -2.568 -1.601 0.759
C -1.251 -1.329 0.712
N -0.814 -0.665 1.811
O -1.807 -0.156 2.656
C -0.416 -1.736 -0.372
C 1.006 -1.428 -0.445
O 1.740 -1.630 -1.401
O 1.453 -0.872 0.687
C 2.776 -0.329 0.699
C 2.838 1.056 0.079
C 1.742 2.044 0.509
C 0.554 2.070 -0.447
C -0.451 3.134 -0.020
C -0.869 2.925 1.431
C 0.352 2.833 2.331
N 1.242 1.765 1.861
H -1.689 -3.080 -4.083
H -0.107 -3.833 -4.303
H -1.296 -4.586 -3.238
H 0.646 -2.595 -2.513
H -2.921 -3.321 -2.099
H -0.014 -0.037 1.777
H -2.610 -0.578 2.290
H 3.452 -1.006 0.181
H 3.034 -0.303 1.755
H 3.820 1.459 0.336
H 2.812 0.963 -1.007
H 2.186 3.053 0.478
H 0.072 1.089 -0.460
H 0.915 2.268 -1.458
H -1.323 3.120 -0.674
H 0.012 4.120 -0.125
H -1.448 2.006 1.529
H -1.502 3.747 1.768
H 0.869 3.804 2.339
H 0.054 2.600 3.352
H 2.025 1.693 2.500

Harmonic vibrations (cm^-1): 26, 35, 51, 77, 85, 96, 107, 124, 158, 172, 176, 186, 214, 223, 232, 235, 255, 282, 307, 322, 334, 349, 376, 395, 409, 424, 454, 462, 497, 509, 533, 541, 619, 636, 642, 649, 664, 678, 738, 779, 782, 796, 815, 816, 831, 852, 866, 884, 918, 938, 943, 954, 1000, 1016, 1030, 1056, 1076, 1095, 1110, 1121, 1138, 1152, 1156, 1158, 1167, 1179, 1192, 1226, 1233, 1282, 1288, 1295, 1304, 1316, 1328, 1349, 1360, 1367, 1370, 1381, 1392, 1398, 1405, 1423, 1430, 1448, 1469, 1480, 1487, 1490, 1492, 1495, 1500, 1501, 1504, 1511, 1523, 1559, 1598, 1615, 1646, 1715, 2922, 2949, 3018, 3025, 3036, 3038, 3051, 3079, 3082, 3083, 3086, 3088, 3093, 3104, 3139, 3149, 3254, 3434, 3499, 3521, 3530
Zero-point energy: 225.1 kcal/mol
Entropy at 298.15 K (vibrations below 60 cm^-1 counted as 60): 621.8 J/(mol K)
Rotational constants (GHz): 0.367, 0.193, 0.148